Computed conformers (isolated molecules, atoms numbered as in the SMILES, hydrogens last, ±0.4 kJ/mol):

C=C/C=C(/C(=O)CC#N)C1CC1:

conformer: shape | energy above the lowest (kJ/mol)
1: C1-C2-C3-C4 179°; C3-C4-C5-O6 -167°; C4-C5-C7-C8 59°; C3-C4-C10-C11 -121° | 0.0
2: C1-C2-C3-C4 -179°; C3-C4-C5-O6 -173°; C4-C5-C7-C8 -69°; C3-C4-C10-C11 -51° | 1.6
3: C1-C2-C3-C4 180°; C3-C4-C5-O6 13°; C4-C5-C7-C8 -96°; C3-C4-C10-C11 -120° | 3.5
4: C1-C2-C3-C4 180°; C3-C4-C5-O6 16°; C4-C5-C7-C8 170°; C3-C4-C10-C11 -50° | 3.8
5: C1-C2-C3-C4 -180°; C3-C4-C5-O6 170°; C4-C5-C7-C8 -176°; C3-C4-C10-C11 51° | 4.9

CO[C@H]1[C@@H](COc2ncc(C)nn2)[C@H]1S(N)(=O)=O:

1: C1-O2-C3-C4 -153°; C3-C4-C5-O6 133°; C4-C5-O6-C7 -158°; C5-O6-C7-N8 158°; C4-C14-S15-N16 -84°; hydrogen bond N16-H···N8 2.29 Å | 0.0
2: C1-O2-C3-C4 -153°; C3-C4-C5-O6 136°; C4-C5-O6-C7 -164°; C5-O6-C7-N8 164°; C4-C14-S15-N16 -81° | 1.0
3: C1-O2-C3-C4 -153°; C3-C4-C5-O6 134°; C4-C5-O6-C7 72°; C5-O6-C7-N8 -173°; C4-C14-S15-N16 -79° | 1.3
4: C1-O2-C3-C4 -152°; C3-C4-C5-O6 132°; C4-C5-O6-C7 70°; C5-O6-C7-N8 13°; C4-C14-S15-N16 -80° | 4.8

CS(=O)(=O)[C@H]1C=CCC[C@H]1Br:

1: C1-S2-C5-C6 -53° | 0.0
2: C1-S2-C5-C6 154° | 5.3
3: C1-S2-C5-C6 76° | 11.8
4: C1-S2-C5-C6 38° | 15.4
5: C1-S2-C5-C6 -80° | 15.8

CS(=O)(=O)[C@H]1C=CCC[C@@H]1Br:

1: C1-S2-C5-C6 58° | 0.0
2: C1-S2-C5-C6 162° | 0.3
3: C1-S2-C5-C6 -59° | 2.7
4: C1-S2-C5-C6 162° | 3.8
5: C1-S2-C5-C6 -55° | 13.2